# Computed effects of one substituent (isolated molecules, 298.15 K, from a machine-learned potential, ±2 kJ/mol)

## Bond dissociation enthalpy

substituent: molecule; product; bond dissociation enthalpy (kJ/mol)
- aminomethyl: NCc1ccc2ccc(Cl)cc2n1; NCc1ccc2c[c]c(Cl)cc2n1 + [H]; 480
- trifluoromethyl: FC(F)(F)c1ccc2ccc(Cl)cc2n1; FC(F)(F)c1ccc2c[c]c(Cl)cc2n1 + [H]; 481
- acetoxy: CC(=O)Oc1ccc2ccc(Cl)cc2n1; CC(=O)Oc1ccc2c[c]c(Cl)cc2n1 + [H]; 481
- methylthio: CSc1ccc2ccc(Cl)cc2n1; CSc1ccc2c[c]c(Cl)cc2n1 + [H]; 481
- cyano: N#Cc1ccc2ccc(Cl)cc2n1; N#Cc1ccc2c[c]c(Cl)cc2n1 + [H]; 481
- chloro: Clc1ccc2ccc(Cl)nc2c1; Clc1[c]cc2ccc(Cl)nc2c1 + [H]; 481
- dimethylamino: CN(C)c1ccc2ccc(Cl)cc2n1; CN(C)c1ccc2c[c]c(Cl)cc2n1 + [H]; 481
- mercapto: Sc1ccc2ccc(Cl)cc2n1; Sc1ccc2c[c]c(Cl)cc2n1 + [H]; 481
- nitro: O=[N+]([O-])c1ccc2ccc(Cl)cc2n1; O=[N+]([O-])c1ccc2c[c]c(Cl)cc2n1 + [H]; 481
- methoxy: COc1ccc2ccc(Cl)cc2n1; COc1ccc2c[c]c(Cl)cc2n1 + [H]; 481
- fluoro: Fc1ccc2ccc(Cl)cc2n1; Fc1ccc2c[c]c(Cl)cc2n1 + [H]; 481
- hydroxy: Oc1ccc2ccc(Cl)cc2n1; Oc1ccc2c[c]c(Cl)cc2n1 + [H]; 481

## Deprotonation enthalpy

substituent: molecule; product; deprotonation enthalpy (kJ/mol)
- trifluoromethyl: COCC(OC(C)=O)C(F)(F)F; [CH2-]C(=O)OC(COC)C(F)(F)F; 1507
- acetoxy: COCC(OC(C)=O)OC(C)=O; [CH2-]C(=O)OC(COC)OC(C)=O; 1511
- hydroxy: COCC(O)OC(C)=O; [CH2-]C(=O)OC(O)COC; 1518
- phenyl: COCC(OC(C)=O)c1ccccc1; [CH2-]C(=O)OC(COC)c1ccccc1; 1533
- ethyl: CCC(COC)OC(C)=O; [CH2-]C(=O)OC(CC)COC; 1542
- H: COCCOC(C)=O; [CH2-]C(=O)OCCOC; 1548

- acetoxy: CC(=O)OC(=O)CC(C)C; CC(=O)OC(=O)[CH-]C(C)C; 1475
- 2-hydroxyethyl: CC(C)CC(=O)CCO; CC(C)[CH-]C(=O)CCO; 1485
- hydroxymethyl: CC(C)CC(=O)CO; CC(C)[CH-]C(=O)CO; 1494
- fluoromethyl: CC(C)CC(=O)CF; CC(C)[CH-]C(=O)CF; 1501
- vinyl: C=CC(=O)CC(C)C; C=CC(=O)[CH-]C(C)C; 1507
- benzyl: CC(C)CC(=O)Cc1ccccc1; CC(C)[CH-]C(=O)Cc1ccccc1; 1510
- allyl: C=CCC(=O)CC(C)C; C=CCC(=O)[CH-]C(C)C; 1515
- H: CC(C)CC=O; CC(C)[CH-]C=O; 1522
- hydroxy: CC(C)CC(=O)O; CC(C)[CH-]C(=O)O; 1543
- dimethylamino: CC(C)CC(=O)N(C)C; CC(C)[CH-]C(=O)N(C)C; 1563
- amino: CC(C)CC(N)=O; CC(C)[CH-]C(N)=O; 1567